Reaction enthalpies from bond strengths, calculated (isolated molecules, 298.15 K, bond dissociation enthalpies in kJ/mol, ±2 kJ/mol)

CC(=O)OC(C[SiH3])=NO + hydrogen sulfide (S) → ON=C(S)C[SiH3] + acetic acid (CC(=O)O): ΔH -33 kJ/mol
  broken: C-O in CC(=O)OC(C[SiH3])=NO 391, S-H in hydrogen sulfide (S) 380
  formed: C-S in ON=C(S)C[SiH3] 347, O-H in acetic acid (CC(=O)O) 457